# Conformers, calculated (gas phase, atoms numbered as in the SMILES, hydrogens last, machine-learned potential, ±0.4 kJ/mol)

## O=S(=O)([C@@H]1CCNC1)[C@]12NCC[C@]1(CNc1cccnc1)CCO2

| conformer | shape | relative energy (kJ/mol) |
| --- | --- | --- |
| 1 | O1-S2-C4-C5 -63°; O1-S2-C9-N10 130°; C12-C13-C14-N15 48°; C13-C14-N15-C16 -175°; C14-N15-C16-C17 17°; hydrogen bond N15-H···N10 2.09 Å | 0.0 |
| 2 | O1-S2-C4-C5 -67°; O1-S2-C9-N10 144°; C12-C13-C14-N15 165°; C13-C14-N15-C16 175°; C14-N15-C16-C17 -20°; hydrogen bond N15-H···O24 2.12 Å | 2.0 |
| 3 | O1-S2-C4-C5 -67°; O1-S2-C9-N10 145°; C12-C13-C14-N15 169°; C13-C14-N15-C16 94°; C14-N15-C16-C17 20° | 4.5 |
| 4 | O1-S2-C4-C5 61°; O1-S2-C9-N10 10°; C12-C13-C14-N15 -79°; C13-C14-N15-C16 177°; C14-N15-C16-C17 17° | 5.5 |
| 5 | O1-S2-C4-C5 -68°; O1-S2-C9-N10 140°; C12-C13-C14-N15 -75°; C13-C14-N15-C16 -124°; C14-N15-C16-C17 28° | 6.6 |

## CC(C)(C)c1cc(B(O)O)nc2c1CCCC2

| conformer | shape | relative energy (kJ/mol) |
| --- | --- | --- |
| 1 | C1-C2-C5-C6 127°; C6-C7-B8-O9 0°; C7-B8-O9-H28 -180°; C7-B8-O10-H29 0°; hydrogen bond O10-H···N11 2.21 Å | 0.0 |
| 2 | C1-C2-C5-C6 9°; C6-C7-B8-O9 0°; C7-B8-O9-H28 -1°; C7-B8-O10-H29 0°; hydrogen bond O10-H···N11 2.17 Å | 13.3 |
| 3 | C1-C2-C5-C6 120°; C6-C7-B8-O9 180°; C7-B8-O9-H28 0°; C7-B8-O10-H29 0°; hydrogen bond O9-H···N11 2.17 Å | 16.8 |
| 4 | C1-C2-C5-C6 128°; C6-C7-B8-O9 0°; C7-B8-O9-H28 180°; C7-B8-O10-H29 -180° | 37.9 |

## N#C[C@@](O)(CCCO)OC(F)(F)F

| conformer | shape | relative energy (kJ/mol) |
| --- | --- | --- |
| 1 | C2-C3-O4-H14 57°; C2-C3-C5-C6 -48°; C3-C5-C6-C7 -62°; C5-C6-C7-O8 68°; C6-C7-O8-H21 61°; hydrogen bond O4-H···O8 1.75 Å | 0.0 |
| 2 | C2-C3-O4-H14 -180°; C2-C3-C5-C6 -160°; C3-C5-C6-C7 -52°; C5-C6-C7-O8 81°; C6-C7-O8-H21 -153°; hydrogen bond O4-H···O8 1.77 Å | 0.9 |
| 3 | C2-C3-O4-H14 -177°; C2-C3-C5-C6 -161°; C3-C5-C6-C7 -53°; C5-C6-C7-O8 82°; C6-C7-O8-H21 -158°; hydrogen bond O4-H···O8 1.80 Å | 7.7 |
| 4 | C2-C3-O4-H14 76°; C2-C3-C5-C6 -56°; C3-C5-C6-C7 -78°; C5-C6-C7-O8 73°; C6-C7-O8-H21 180°; hydrogen bond O4-H···O8 1.72 Å | 8.6 |
| 5 | C2-C3-O4-H14 -53°; C2-C3-C5-C6 -62°; C3-C5-C6-C7 -180°; C5-C6-C7-O8 -61°; C6-C7-O8-H21 -180° | 10.2 |

## N[C@@H](C=O)C(=O)NCC(F)(F)F

| conformer | shape | relative energy (kJ/mol) |
| --- | --- | --- |
| 1 | H13-N1-C2-C3 10°; N1-C2-C3-O4 -8°; N1-C2-C5-O6 175°; C2-C5-N7-C8 179°; C5-N7-C8-C9 -107°; hydrogen bond N1-H···O4 2.16 Å; hydrogen bond N7-H···N1 2.14 Å | 0.0 |
| 2 | H13-N1-C2-C3 11°; N1-C2-C3-O4 -9°; N1-C2-C5-O6 174°; C2-C5-N7-C8 -177°; C5-N7-C8-C9 107°; hydrogen bond N1-H···O4 2.15 Å; hydrogen bond N7-H···N1 2.15 Å | 0.7 |

## N#CC[C@@H](CCl)CC=O

| conformer | shape | relative energy (kJ/mol) |
| --- | --- | --- |
| 1 | C2-C3-C4-C5 -63°; C3-C4-C5-Cl6 -61°; C3-C4-C7-C8 68°; C4-C7-C8-O9 3° | 0.0 |
| 2 | C2-C3-C4-C5 -63°; C3-C4-C5-Cl6 -171°; C3-C4-C7-C8 68°; C4-C7-C8-O9 2° | 0.8 |
| 3 | C2-C3-C4-C5 57°; C3-C4-C5-Cl6 64°; C3-C4-C7-C8 70°; C4-C7-C8-O9 2° | 1.9 |
| 4 | C2-C3-C4-C5 -64°; C3-C4-C5-Cl6 -62°; C3-C4-C7-C8 165°; C4-C7-C8-O9 -3° | 2.7 |
| 5 | C2-C3-C4-C5 178°; C3-C4-C5-Cl6 -175°; C3-C4-C7-C8 -62°; C4-C7-C8-O9 1° | 3.8 |

## OCc1cncc2ccccc12

| conformer | shape | relative energy (kJ/mol) |
| --- | --- | --- |
| 1 | H13-O1-C2-C3 -54°; O1-C2-C3-C4 117° | 0.0 |
| 2 | H13-O1-C2-C3 179°; O1-C2-C3-C4 -115° | 6.0 |
| 3 | H13-O1-C2-C3 180°; O1-C2-C3-C4 0° | 8.0 |